# Conformers of FC(F)(F)O[C@@H]1CC[C@H]2Sc3c[nH]nc3[C@@H]2C1 (calculated, isolated molecules, atoms numbered as in the SMILES, hydrogens last, from a machine-learned potential, ±0.4 kJ/mol)

conformer: shape | ΔE (kJ/mol)
1: F1-C2-O5-C6 -177°; C2-O5-C6-C7 -131°; O5 on C6 equatorial; S10 on C9 equatorial; C15 on C16 equatorial | 0.00
2: F1-C2-O5-C6 42°; C2-O5-C6-C7 -173°; O5 on C6 equatorial; S10 on C9 equatorial; C15 on C16 equatorial | 3.47
3: F1-C2-O5-C6 77°; C2-O5-C6-C7 -70°; O5 on C6 equatorial; S10 on C9 equatorial; C15 on C16 equatorial | 3.53
4: F1-C2-O5-C6 -47°; C2-O5-C6-C7 88°; O5 on C6 equatorial; S10 on C9 equatorial; C15 on C16 equatorial | 11.69
5: F1-C2-O5-C6 45°; C2-O5-C6-C7 43°; O5 on C6 equatorial; S10 on C9 equatorial; C15 on C16 equatorial | 11.95